Calculated positions (Å) and forces (eV/Å, ±0.009), distorted molecules. Atoms in the order of the SMILES, hydrogens last

**C=C(/C=C\O)c1ccccc1**

Energy above the relaxed shape: 2.895 eV

Positions:
C1 -1.452 0.404 -1.648
C2 -0.986 0.353 -0.386
C3 -1.872 0.473 0.782
C4 -3.053 -0.149 0.908
O5 -3.632 -0.971 0.005
C6 0.458 0.153 -0.115
C7 1.430 0.685 -0.966
C8 2.558 0.347 -0.520
C9 3.182 -0.269 0.385
C10 2.225 -0.791 1.247
C11 0.872 -0.576 1.002
H12 -2.487 0.641 -1.856
H13 -0.795 0.249 -2.492
H14 -1.524 1.045 1.631
H15 -3.653 -0.052 1.800
H16 -3.026 -1.069 -0.740
H17 1.125 1.286 -1.811
H18 3.519 0.898 -1.386
H19 4.234 -0.430 0.578
H20 2.527 -1.366 2.110
H21 0.130 -0.988 1.671

Forces:
C1 0.051 0.025 -0.015
C2 -0.120 -0.066 0.161
C3 -0.018 0.012 0.007
C4 0.006 0.031 0.023
O5 -0.013 -0.022 -0.010
C6 -1.634 0.019 -0.022
C7 -7.374 0.356 -0.167
C8 10.382 5.930 -9.497
C9 0.835 -4.095 6.176
C10 0.018 -0.903 1.397
C11 -0.063 -0.080 0.144
H12 0.010 -0.004 -0.002
H13 -0.020 -0.003 0.001
H14 -0.013 -0.011 -0.017
H15 0.002 -0.005 0.002
H16 -0.001 -0.004 -0.005
H17 0.563 -0.045 0.041
H18 -2.373 -1.363 2.141
H19 -0.123 0.306 -0.481
H20 -0.134 -0.082 0.146
H21 0.018 0.011 -0.024

**C=CC[C@@H](Cc1ccc([N+](=O)[O-])cc1)OC(C)=O**

Energy above the relaxed shape: 0.602 eV

Positions:
C1 0.851 -1.311 4.337
C2 1.128 -1.644 3.062
C3 1.850 -0.751 2.122
C4 0.942 -0.439 0.876
C5 -0.251 0.396 1.201
C6 -1.155 0.560 0.003
C7 -2.150 -0.413 -0.272
C8 -2.928 -0.289 -1.335
C9 -2.764 0.791 -2.207
N10 -3.652 0.918 -3.377
O11 -3.505 1.852 -4.101
O12 -4.455 0.021 -3.552
C13 -1.907 1.764 -1.932
C14 -1.079 1.641 -0.832
O15 1.721 0.255 -0.049
C16 2.487 -0.526 -0.902
C17 3.186 0.350 -1.936
O18 2.554 -1.736 -0.866
H19 1.000 -0.300 4.715
H20 0.282 -1.992 4.984
H21 0.926 -2.637 2.732
H22 2.077 0.195 2.619
H23 2.750 -1.197 1.736
H24 0.626 -1.397 0.455
H25 0.105 1.394 1.525
H26 -0.776 -0.030 2.042
H27 -2.213 -1.271 0.424
H28 -3.692 -1.105 -1.602
H29 -1.772 2.595 -2.590
H30 -0.322 2.420 -0.682
H31 3.764 -0.256 -2.607
H32 3.872 1.006 -1.398
H33 2.490 0.968 -2.431

Forces:
C1 -0.881 -0.196 -0.374
C2 0.609 0.461 1.395
C3 -1.459 0.661 -0.630
C4 0.802 -1.357 1.480
C5 -0.054 1.337 -0.235
C6 -0.510 -0.566 0.763
C7 2.196 -0.454 2.824
C8 -3.067 -1.959 -2.849
C9 -2.037 -1.400 -0.091
N10 0.297 -1.599 1.081
O11 0.290 1.787 -1.129
O12 -0.539 -0.430 -0.050
C13 1.641 1.563 -0.142
C14 1.139 0.945 0.207
O15 1.175 -0.257 -1.779
C16 -0.269 0.015 -0.425
C17 0.599 -0.581 1.713
O18 -0.223 1.179 0.337
H19 0.225 -0.279 -0.100
H20 0.462 0.273 -0.287
H21 -0.249 -0.609 -0.261
H22 0.149 -0.012 -0.087
H23 0.378 -0.232 -0.032
H24 0.043 0.013 -0.101
H25 -0.150 -0.410 -0.131
H26 -0.238 -0.264 0.161
H27 -0.170 0.552 -0.625
H28 1.231 1.559 0.451
H29 -0.181 0.329 -0.276
H30 -0.354 -0.393 0.146
H31 0.003 -0.291 -0.294
H32 -0.021 0.043 -0.018
H33 -0.835 0.572 -0.638

**C=C(C)c1ccc(CC(C)=O)s1**

Energy above the relaxed shape: 1.079 eV

Positions:
C1 2.951 -0.993 1.559
C2 1.678 -0.981 1.866
C3 1.242 -1.213 3.373
C4 0.615 -0.788 0.905
C5 -0.692 -0.764 1.102
C6 -1.437 -0.527 -0.008
C7 -0.674 -0.267 -1.138
C8 -1.158 -0.014 -2.500
C9 -1.887 1.366 -2.507
C10 -0.948 2.590 -2.387
O11 -3.117 1.451 -2.520
S12 0.959 -0.428 -0.643
H13 3.336 -0.844 0.515
H14 3.777 -1.221 2.293
H15 2.170 -1.380 3.902
H16 0.663 -2.146 3.357
H17 0.684 -0.419 3.707
H18 -1.148 -0.899 2.082
H19 -2.510 -0.411 -0.076
H20 -0.319 0.097 -3.133
H21 -1.898 -0.754 -2.818
H22 -0.426 2.781 -3.231
H23 -0.162 2.423 -1.569
H24 -1.521 3.413 -2.091

Forces:
C1 3.313 -0.285 -0.874
C2 -1.396 -0.254 2.634
C3 1.645 -2.215 -3.306
C4 1.979 -0.059 1.580
C5 -2.296 -0.639 3.214
C6 -1.409 1.174 -2.767
C7 -0.135 -0.945 1.854
C8 -1.475 1.328 0.119
C9 -0.616 0.068 0.337
C10 -0.447 -2.329 3.553
O11 2.080 -0.060 -0.073
S12 1.180 0.652 -3.677
H13 -0.582 -0.158 1.051
H14 -1.247 0.426 -0.701
H15 -0.090 0.146 0.460
H16 -0.023 0.315 0.376
H17 -1.200 1.740 0.998
H18 0.179 -0.103 -0.209
H19 -0.046 -0.247 0.294
H20 0.737 -0.282 -1.086
H21 0.434 -0.006 -0.115
H22 1.427 0.477 -2.860
H23 -1.145 -0.055 -1.048
H24 -0.864 1.314 0.246

**COC(=O)C=C=Cc1ccc(Cl)cc1**

Energy above the relaxed shape: 3.027 eV

Positions:
C1 1.401 3.304 -2.028
O2 0.429 2.403 -1.675
C3 -0.160 1.626 -2.643
O4 -0.255 1.790 -3.837
C5 -1.037 0.616 -2.185
C6 -1.334 0.396 -0.895
C7 -1.459 0.036 0.359
C8 -0.662 -0.902 1.186
C9 -0.987 -1.163 2.458
C10 -0.188 -2.102 3.189
C11 0.803 -2.758 2.755
Cl12 1.751 -3.828 3.532
C13 1.083 -2.499 1.247
C14 0.335 -1.548 0.588
H15 1.778 3.771 -1.275
H16 2.017 2.897 -2.756
H17 0.714 4.072 -2.637
H18 -1.650 -0.067 -2.939
H19 -2.336 0.510 0.848
H20 -1.847 -0.584 2.956
H21 -0.572 -2.204 4.175
H22 1.958 -2.881 0.732
H23 0.591 -1.387 -0.477

Forces:
C1 -5.570 1.090 -6.933
O2 -1.179 -3.322 0.636
C3 -0.949 1.626 -0.603
O4 2.078 1.402 -0.506
C5 -3.068 -3.676 2.275
C6 1.391 -0.593 -0.951
C7 -1.623 1.045 0.672
C8 -3.047 2.524 -1.312
C9 -0.808 0.382 2.084
C10 -6.113 3.739 2.988
C11 3.734 -0.514 -8.158
Cl12 1.398 -1.724 1.555
C13 0.029 0.276 2.615
C14 3.742 -2.813 -1.997
H15 2.477 2.280 4.785
H16 1.741 -0.634 -0.907
H17 2.105 -0.679 0.992
H18 1.741 1.866 1.343
H19 0.663 -0.291 -0.005
H20 1.508 -1.230 -0.684
H21 0.228 -0.403 0.953
H22 -0.174 -0.466 0.386
H23 -0.306 0.115 0.771

**CP(C)/C=C/[C@@H]1C[C@H]1c1ccc(Cl)cc1**

Energy above the relaxed shape: 6.169 eV

Positions:
C1 -2.268 -4.373 0.539
P2 -2.829 -2.755 0.648
C3 -3.806 -2.520 -0.926
C4 -1.305 -1.934 0.189
C5 -0.627 -0.889 0.955
C6 0.596 -0.233 0.696
C7 1.498 -0.027 1.758
C8 0.659 1.120 1.172
C9 1.417 1.998 0.122
C10 0.696 2.730 -0.721
C11 1.263 3.615 -1.727
C12 2.627 3.957 -1.528
Cl13 3.349 5.140 -2.650
C14 3.284 3.377 -0.490
C15 2.737 2.344 0.441
H16 -1.515 -4.876 1.012
H17 -1.753 -4.655 -0.647
H18 -3.040 -5.071 0.494
H19 -4.602 -3.083 -0.874
H20 -3.027 -2.820 -1.743
H21 -4.021 -1.403 -0.926
H22 -0.614 -2.173 -0.708
H23 -1.140 -0.786 1.962
H24 1.091 -0.520 -0.202
H25 2.448 -0.097 1.641
H26 1.169 -0.254 2.677
H27 -0.135 1.529 1.688
H28 -0.465 2.432 -0.962
H29 0.601 3.991 -2.471
H30 4.298 3.666 -0.436
H31 3.323 2.150 1.041

Forces:
C1 1.258 -2.400 -6.113
P2 -0.295 2.637 0.770
C3 6.403 3.396 -0.431
C4 4.514 3.708 0.476
C5 -5.388 -5.335 0.099
C6 -1.447 -2.540 -2.341
C7 -3.961 2.631 1.098
C8 4.339 1.124 -2.809
C9 0.770 -0.939 6.052
C10 -3.734 1.150 -5.719
C11 0.410 -1.128 2.788
C12 -2.595 0.190 -1.524
Cl13 -0.179 -0.839 0.881
C14 0.210 -1.926 1.641
C15 -9.089 7.060 -14.679
H16 2.013 -0.215 2.415
H17 -1.440 1.163 2.630
H18 -1.775 -1.043 0.207
H19 -4.298 -2.843 -0.169
H20 -1.848 0.596 0.999
H21 0.113 -1.544 -0.331
H22 -1.709 -0.137 0.879
H23 0.779 0.624 -1.100
H24 -0.070 0.245 -0.950
H25 5.853 -0.122 -1.064
H26 -0.972 -1.100 3.143
H27 -1.361 0.686 0.975
H28 2.968 0.768 1.001
H29 0.008 0.465 -0.485
H30 1.072 0.131 0.633
H31 9.455 -4.469 11.028

**Cc1ccc(/C=C/C(=O)OC[SiH3])cc1**

Energy above the relaxed shape: 2.392 eV

Positions:
C1 4.227 2.051 -2.976
C2 3.154 1.325 -2.287
C3 3.010 -0.039 -2.378
C4 1.975 -0.803 -1.733
C5 1.024 -0.070 -0.954
C6 0.013 -0.922 -0.327
C7 -0.845 -0.460 0.581
C8 -1.866 -1.470 1.042
O9 -1.946 -2.546 0.942
O10 -2.709 -0.720 2.012
C11 -3.698 -1.657 2.645
Si12 -4.654 -0.556 3.679
C13 1.294 1.291 -0.744
C14 2.230 2.006 -1.408
H15 5.201 1.466 -3.050
H16 3.936 2.269 -3.983
H17 4.337 3.019 -2.498
H18 3.807 -0.572 -3.078
H19 1.977 -1.828 -1.892
H20 0.027 -1.912 -0.500
H21 -0.894 0.607 0.931
H22 -3.148 -2.383 3.131
H23 -4.320 -2.004 1.870
H24 -5.374 0.582 3.057
H25 -5.748 -1.383 4.455
H26 -3.797 -0.047 4.838
H27 0.530 1.780 -0.096
H28 2.210 3.028 -1.261

Forces:
C1 1.362 -0.100 -0.258
C2 -1.537 0.263 1.783
C3 1.041 -2.358 -1.306
C4 0.823 4.189 -0.392
C5 2.340 -2.493 -0.882
C6 0.455 4.548 1.073
C7 -1.247 0.169 0.049
C8 0.757 14.694 4.258
O9 -0.900 -12.829 -2.138
O10 0.000 -1.658 -1.012
C11 1.278 2.679 -1.972
Si12 -1.641 0.671 3.539
C13 -3.157 -0.473 1.045
C14 1.302 -2.201 -1.349
H15 -1.231 0.866 0.373
H16 -0.171 0.072 -0.766
H17 0.560 0.018 0.072
H18 -1.833 0.867 1.639
H19 -0.400 -1.671 -0.068
H20 0.001 -3.241 -1.015
H21 -0.159 -1.483 -0.414
H22 0.689 -1.763 0.976
H23 -0.584 -1.050 -0.915
H24 0.309 -0.257 -0.250
H25 0.846 0.589 -0.859
H26 -0.349 -0.101 -0.807
H27 0.955 0.042 -0.526
H28 0.489 2.010 0.120